**Calculated vibrations of NN[C@@]12[C@H](O)CN[C@]1(Cl)CC[C@@H](N)CN[C@@H]2C(=O)CC=O, C12H22ClN5O3 (isolated molecules, harmonic)**

Vibrational wavenumbers, cm⁻¹: 45, 66, 77, 94, 103, 111, 125, 135, 144, 178, 192, 197, 207, 231, 262, 273, 278, 298, 317, 331, 339, 351, 367, 370, 393, 404, 415, 434, 464, 499, 510, 514, 530, 581, 619, 638, 656, 667, 704, 753, 769, 774, 784, 800, 844, 882, 900, 908, 917, 935, 944, 963, 984, 1016, 1029, 1043, 1048, 1076, 1090, 1103, 1128, 1134, 1152, 1165, 1166, 1178, 1188, 1224, 1229, 1241, 1251, 1257, 1264, 1280, 1290, 1301, 1309, 1321, 1337, 1350, 1360, 1383, 1389, 1398, 1412, 1414, 1419, 1436, 1439, 1456, 1465, 1482, 1491, 1492, 1524, 1544, 1557, 1668, 1692, 1734, 1765, 2967, 3021, 3031, 3046, 3051, 3058, 3069, 3073, 3082, 3099, 3102, 3105, 3124, 3144, 3452, 3476, 3499, 3507, 3562, 3563, 3571, 3833
Zero-point energy: 229.3 kcal/mol
Entropy at 298.15 K (vibrations below 60 cm^-1 counted as 60): 609.2 J/(mol K)
Rotational constants (GHz): 0.406, 0.286, 0.230